# Heats of reaction (calculated, gas phase, 298.15 K, machine-learned potential, ±0.6 kcal/mol)

reaction: type | heat of reaction (kcal/mol)
CCC=CCOS(C)(=O)=O + O (water) = CCCC(O)COS(C)(=O)=O: addition of water to the C=C bond | -12.0
CCC=CCOS(C)(=O)=O + C (methane) = CC=CCC + COS(C)(=O)=O (methyl methanesulfonate): exchange of groups with methane | 4.7
CCCC=CCBr + Br (hydrogen bromide) = CCCCC(Br)CBr: addition of hydrogen bromide to the C=C bond | -17.1
CCCC=CCBr + Cl (hydrogen chloride) = CCCC=CCCl + Br (hydrogen bromide): exchange of bromine for chlorine | 2.7
CCCC=CCC(=O)OC + Br (hydrogen bromide) = CCCCC(Br)CC(=O)OC: addition of hydrogen bromide to the C=C bond | -17.5
CCCC=CCC(=O)OC + Cl (hydrogen chloride) = CCCC(Cl)CCC(=O)OC: addition of hydrogen chloride to the C=C bond | -16.8
CCCC=CCC(=O)OO + [H][H] (hydrogen) = CCCCCCC(=O)OO: hydrogenation of the C=C bond | -28.5
CCCC=CCC(=O)OO + ClCl (chlorine) = CCCC=CC(Cl)C(=O)OO + Cl (hydrogen chloride): chlorination of a saturated carbon | -24.2
CCCC=CCC(C)(C)C + C (methane) = CC=CCC(C)(C)C + CCC (propane): exchange of groups with methane | 2.8
CCCC=CCC(C)(C)C + O (water) = CCCCC(O)CC(C)(C)C: addition of water to the C=C bond | -7.5
CCCC=CCC(C)C + [H][H] (hydrogen) = CCCCCCC(C)C: hydrogenation of the C=C bond | -26.6
CCCC=CCC(C)C + C (methane) = CCC (propane) + CCC=CCCC: exchange of groups with methane | 4.9
CCCC=CCC(F)(F)F + C (methane) = C=CCC(F)(F)F + CCCC (butane): exchange of groups with methane | 5.6
CCCC=CCC(F)(F)F + O (water) = CCCC(O)CCC(F)(F)F: addition of water to the C=C bond | -11.0
CCCC=CCC=O + [H][H] (hydrogen) = CCCC=CCCO: hydrogenation of the C=O bond | -18.4
CCCC=CCC=O + ClCl (chlorine) = CC(Cl)CC=CCC=O + Cl (hydrogen chloride): chlorination of a saturated carbon | -32.1
CCCC=CCC=[N+]=[N-] + C (methane) = C=CCC=[N+]=[N-] + CCCC (butane): exchange of groups with methane | 5.3
CCCC=CCC=[N+]=[N-] + C=CC=C (1,3-butadiene) = CCCC1CC=CCC1CC=[N+]=[N-]: Diels-Alder reaction with 1,3-butadiene | -38.4
CCCC=CCN(C)C + BrBr (bromine) = CCCC(Br)C(Br)CN(C)C: addition of bromine to the C=C bond | -29.2
CCCC=CCN(C)C + O (water) = CCCC(O)CCN(C)C: addition of water to the C=C bond | -12.5
CCCC=CCN=[N+]=[N-] + Cl (hydrogen chloride) = CCCC(Cl)CCN=[N+]=[N-]: addition of hydrogen chloride to the C=C bond | -16.1
CCCC=CCN=[N+]=[N-] + ClCl (chlorine) = [N-]=[N+]=NCC=CCCCCl + Cl (hydrogen chloride): chlorination of a saturated carbon | -28.4
CCCC=CCNC(C)=O + O (water) = CCCC(O)CCNC(C)=O: addition of water to the C=C bond | -12.0
CCCC=CCNC(C)=O + BrBr (bromine) = CCCC(Br)C(Br)CNC(C)=O: addition of bromine to the C=C bond | -30.4